**Conformers (calculated, gas phase, atoms numbered as in the SMILES, hydrogens last, from a machine-learned potential, ±0.4 kJ/mol)**

**CN(/C=C\CF)Cc1ccncc1**

conformer  shape                                                                   ΔE (kJ/mol)
1          C1-N2-C3-C4 -166°; C3-C4-C5-F6 -79°; C1-N2-C7-C8 77°; N2-C7-C8-C9 18°   0.00
2          C1-N2-C3-C4 -1°; C3-C4-C5-F6 84°; C1-N2-C7-C8 68°; N2-C7-C8-C9 34°      1.81
3          C1-N2-C3-C4 -2°; C3-C4-C5-F6 -80°; C1-N2-C7-C8 72°; N2-C7-C8-C9 25°     4.17
4          C1-N2-C3-C4 -175°; C3-C4-C5-F6 -89°; C1-N2-C7-C8 -62°; N2-C7-C8-C9 95°  7.69

**CN(/C=C/CN)CC=O**

conformer  shape                                                                                      ΔE (kJ/mol)
1          C1-N2-C3-C4 145°; C3-C4-C5-N6 120°; C4-C5-N6-H17 -50°; C1-N2-C7-C8 152°; N2-C7-C8-O9 159°  0.00
2          C1-N2-C3-C4 9°; C3-C4-C5-N6 116°; C4-C5-N6-H17 -50°; C1-N2-C7-C8 69°; N2-C7-C8-O9 1°       1.55
3          C1-N2-C3-C4 9°; C3-C4-C5-N6 123°; C4-C5-N6-H17 -62°; C1-N2-C7-C8 69°; N2-C7-C8-O9 2°       1.77
4          C1-N2-C3-C4 -8°; C3-C4-C5-N6 117°; C4-C5-N6-H17 179°; C1-N2-C7-C8 -68°; N2-C7-C8-O9 -2°    2.41
5          C1-N2-C3-C4 -7°; C3-C4-C5-N6 110°; C4-C5-N6-H17 -52°; C1-N2-C7-C8 -65°; N2-C7-C8-O9 140°   3.60